## Conformers of O=CCCc1ccncc1, calculated (gas phase, atoms numbered as in the SMILES, hydrogens last, from a machine-learned potential, ±0.1 kcal/mol)

{"conformer": "1", "shape": "O1-C2-C3-C4 10°; C2-C3-C4-C5 77°; C3-C4-C5-C6 -92°", "relative_energy_kcal_per_mol": 0.00}
{"conformer": "2", "shape": "O1-C2-C3-C4 0°; C2-C3-C4-C5 -180°; C3-C4-C5-C6 -89°", "relative_energy_kcal_per_mol": 0.05}
{"conformer": "3", "shape": "O1-C2-C3-C4 118°; C2-C3-C4-C5 178°; C3-C4-C5-C6 -93°", "relative_energy_kcal_per_mol": 1.38}
{"conformer": "4", "shape": "O1-C2-C3-C4 -135°; C2-C3-C4-C5 64°; C3-C4-C5-C6 -108°", "relative_energy_kcal_per_mol": 1.70}
{"conformer": "5", "shape": "O1-C2-C3-C4 -111°; C2-C3-C4-C5 -63°; C3-C4-C5-C6 -75°", "relative_energy_kcal_per_mol": 1.74}

19
O=CCCc1ccncc1 conformer 1, 0.00 kcal/mol
O 1.2396 -2.1030 -1.4309
C 0.1019 -1.9269 -1.7932
C -1.0351 -1.5632 -0.8779
C -0.6012 -1.1953 0.5390
C -0.0189 0.1896 0.6122
C 1.3455 0.4296 0.4780
C 1.8099 1.7390 0.5251
N 1.0250 2.8060 0.6937
C -0.2827 2.5683 0.8237
C -0.8432 1.2983 0.7899
H -0.1694 -2.0535 -2.8559
H -1.7062 -2.4286 -0.8698
H -1.6012 -0.7529 -1.3447
H -1.4694 -1.2495 1.1953
H 0.1281 -1.9245 0.8886
H 2.0331 -0.3900 0.3272
H 2.8684 1.9416 0.4215
H -0.9122 3.4374 0.9669
H -1.9121 1.1775 0.9112

19
O=CCCc1ccncc1 conformer 2, 0.05 kcal/mol
O 1.2048 3.6367 0.2237
C 1.7454 2.6780 0.7183
C 1.2362 1.2694 0.6029
C -0.0439 1.1546 -0.2156
C -0.5104 -0.2699 -0.2930
C -0.0834 -1.1225 -1.3070
C -0.5108 -2.4443 -1.3116
N -1.3228 -2.9671 -0.3895
C -1.7315 -2.1444 0.5796
C -1.3583 -0.8095 0.6702
H 2.6745 2.7999 1.3032
H 1.0929 0.8843 1.6172
H 2.0362 0.6596 0.1719
H -0.8145 1.7794 0.2347
H 0.1344 1.5480 -1.2158
H 0.5703 -0.7634 -2.0909
H -0.1893 -3.1174 -2.0960
H -2.3953 -2.5745 1.3186
H -1.7346 -0.1969 1.4790

19
O=CCCc1ccncc1 conformer 3, 1.38 kcal/mol
O 3.7599 0.7115 -1.6445
C 3.1768 0.3361 -0.6574
C 1.7356 0.6336 -0.3582
C 0.9200 -0.6649 -0.2839
C -0.5104 -0.3837 0.0743
C -0.9517 -0.4144 1.3933
C -2.2747 -0.0957 1.6748
N -3.1708 0.2460 0.7465
C -2.7416 0.2708 -0.5180
C -1.4407 -0.0315 -0.8992
H 3.6977 -0.2877 0.0939
H 1.6805 1.1417 0.6083
H 1.3423 1.2983 -1.1252
H 0.9661 -1.1725 -1.2482
H 1.3613 -1.3316 0.4592
H -0.2789 -0.6879 2.1954
H -2.6343 -0.1184 2.6955
H -3.4772 0.5442 -1.2633
H -1.1597 0.0060 -1.9433

19
O=CCCc1ccncc1 conformer 4, 1.70 kcal/mol
O -2.6620 1.4978 -0.7658
C -1.5299 1.8533 -0.5554
C -0.3532 1.5155 -1.4300
C 0.8551 1.0627 -0.6033
C 0.5834 -0.2172 0.1377
C 0.4165 -0.2439 1.5175
C 0.1330 -1.4514 2.1474
N 0.0069 -2.6122 1.5039
C 0.1675 -2.5806 0.1772
C 0.4526 -1.4274 -0.5400
H -1.2961 2.4804 0.3271
H -0.0898 2.4213 -1.9837
H -0.6598 0.7565 -2.1477
H 1.1232 1.8453 0.1085
H 1.7089 0.9300 -1.2678
H 0.5078 0.6615 2.1026
H 0.0028 -1.4859 3.2214
H 0.0624 -3.5279 -0.3354
H 0.5708 -1.4777 -1.6143